Calculated electron affinities of radicals (gas phase, 298.15 K, from a machine-learned potential, ±2 kJ/mol)

radical,anion,electron affinity (kJ/mol)
O=C([CH]O)CC1CC1,O=C([CH-]O)CC1CC1,145
CC(=O)C1CCOC[N]1,CC(=O)C1CCOC[N-]1,167
O=C([CH]C1CC1)CO,O=C([CH-]C1CC1)CO,189
C[CH]S(=O)(=O)NCOC,C[CH-]S(=O)(=O)NCOC,192
[CH2]C(=O)NC(C=C)OC(C)=N,C=CC(NC([CH2-])=O)OC(C)=N,196
CS[CH]C(=O)Oc1ccccc1,CS[CH-]C(=O)Oc1ccccc1,203
[CH2]C(=O)C1CCOCN1,[CH2-]C(=O)C1CCOCN1,208
[O]CC(=O)CC1CC1,O=C(C[O-])CC1CC1,224
NC(C[S])CCc1ccccc1,NC(C[S-])CCc1ccccc1,226
[O]B(O)C=CC1CC1,[O-]B(O)C=CC1CC1,301
CCS(=O)(=O)[N]COC,CCS(=O)(=O)[N-]COC,306
CSC1=N[N]C(C(N)=O)=C1,CSc1cc(C(N)=O)[n-]n1,307
NS(=O)(=O)[CH]C=O,NS(=O)(=O)[CH-]C=O,320
[O]c1ccc(C(=O)O)cn1,O=C(O)c1ccc([O-])nc1,328
CSc1cc(C([NH])=O)[nH]n1,CSc1cc(C([NH-])=O)[nH]n1,335
[NH]S(=O)(=O)CC=O,[NH-]S(=O)(=O)CC=O,355
[O]C(=O)c1ccc(O)nc1,O=C([O-])c1ccc(O)nc1,367
[O]P(=O)(O)OCCCl,O=P([O-])(O)OCCCl,444